Relaxed molecules: calculated positions (pm); atoms in no particular order

25
C9H12F2O2
F 214.6 -187.6 -81.8
C 145.5 193.4 -31.5
H -42.9 -198.2 -107.5
H 307.6 193.6 105.9
C -246.9 -92.6 30.5
H -290.7 -175.8 -25.5
H 68.7 3.1 -175.1
H -120.1 160.7 -172.4
H -329.1 78.1 -84.7
H -116.4 -231.2 132.9
C 225.8 259.3 76.7
C -7.9 -133.7 -26.3
C -122.1 72.8 -109.7
C 9.6 6.2 -83.8
C -110.9 -133.1 85.9
H 163.5 275.9 164.3
H 167.1 -139.6 105.1
C -237.0 27.1 -59.3
O 86.5 81.3 14.3
F 107.4 -322.0 53.2
H 265.3 353.4 40.0
C 123.9 -191.1 19.6
O 134.4 233.0 -144.6
H -79.5 -61.3 162.0
H -316.2 -71.3 112.0

Bonds of each atom but hydrogen, with their lengths:
F1: C22 136.1
C2: C11 150.0, O19 134.7, O23 120.3
C5: H6 109.4, C15 152.3, C18 150.0, H25 109.1
C11: C2 150.0, H4 108.9, H16 108.8, H21 108.5
C12: H3 109.4, C14 152.3, C15 152.3, C22 150.9
C13: H8 108.0, C14 149.8, C18 133.5
C14: H7 108.8, C12 152.3, C13 149.8, O19 145.5
C15: C5 152.3, H10 108.9, C12 152.3, H24 109.2
C18: C5 150.0, H9 108.3, C13 133.5
O19: C2 134.7, C14 145.5
F20: C22 136.1
C22: F1 136.1, C12 150.9, H17 108.8, F20 136.1
O23: C2 120.3

Double bonds: C2=O23, C13=C18

SMILES: CC(=O)O[C@@H]1C=CCC[C@@H]1C(F)F

Atoms in the order of the SMILES: C11, C2, O23, O19, C14, C13, C18, C5, C15, C12, C22, F1, F20


23
C10H8F2O3
H 28.8 -421.9 28.0
O 34.7 -294.6 191.9
F 127.4 302.2 -278.2
C 71.3 60.4 148.8
C -44.9 -25.6 -44.5
C 7.6 219.0 -28.6
C -65.8 251.7 -158.6
C 6.5 355.3 -245.7
H -127.2 -395.7 110.2
C 23.1 -174.6 131.6
C -38.2 -154.2 8.1
C -19.6 -407.0 124.6
O -174.3 208.5 -187.6
H -93.6 -10.5 -139.6
H 113.7 144.8 201.3
F -62.6 375.6 -358.7
H -0.2 -492.2 188.6
H -81.1 -236.2 -47.2
H 22.6 450.0 -194.7
C 78.0 -66.4 201.8
H 125.3 -85.3 297.1
O 59.5 314.8 26.2
C 9.3 82.5 24.8

Bonds of each atom but hydrogen, with their lengths:
O2: C10 134.8, C12 141.8
F3: C8 136.0
C4: H15 108.1, C20 137.6, C23 140.4
C5: C11 139.1, H14 107.9, C23 139.4
C6: C7 152.8, O22 122.0, C23 146.6
C7: C6 152.8, C8 153.4, O13 120.3
C8: F3 136.0, C7 153.4, F16 134.0, H19 108.8
C10: O2 134.8, C11 139.4, C20 140.2
C11: C5 139.1, C10 139.4, H18 107.8
C12: H1 109.1, O2 141.8, H9 109.1, H17 108.3
O13: C7 120.3
F16: C8 134.0
C20: C4 137.6, C10 140.2, H21 108.1
O22: C6 122.0
C23: C4 140.4, C5 139.4, C6 146.6

Double bonds: C6=O22, C7=O13
Aromatic bonds: C4:C20, C4:C23, C5:C11, C5:C23, C10:C11, C10:C20

SMILES: COc1ccc(C(=O)C(=O)C(F)F)cc1

Atoms in the order of the SMILES: C12, O2, C10, C20, C4, C23, C6, O22, C7, O13, C8, F16, F3, C5, C11


21
C9H9FN2
C -248.0 194.6 2.8
H 73.5 -245.8 90.8
N 193.6 -14.4 -109.1
C -16.7 140.7 20.8
H -102.7 328.5 84.2
C -170.8 -17.0 -74.3
H 43.4 -155.7 -130.1
C 71.4 -82.1 -54.3
H 298.6 -256.0 -0.5
H -190.6 -113.0 -119.8
C 121.3 -149.9 73.2
F -348.5 281.6 21.8
C -40.9 15.8 -36.5
C -275.8 72.0 -54.6
H 84.2 168.3 48.7
C 270.4 -161.0 45.3
H -377.1 47.9 -83.3
H 102.5 -85.5 159.1
H 335.0 -144.3 131.0
C -120.1 231.2 40.7
N 297.6 -55.9 -56.3

Bonds of each atom but hydrogen, with their lengths:
C1: F12 134.3, C14 138.2, C20 138.3
N3: C8 150.1, N21 123.8
C4: C13 139.5, H15 108.3, C20 138.8
C6: H10 108.1, C13 139.2, C14 139.0
C8: N3 150.1, H7 109.3, C11 152.8, C13 150.0
C11: H2 108.6, C8 152.8, C16 152.1, H18 109.0
F12: C1 134.3
C13: C4 139.5, C6 139.2, C8 150.0
C14: C1 138.2, C6 139.0, H17 108.0
C16: H9 109.2, C11 152.1, H19 108.6, N21 148.7
C20: C1 138.3, C4 138.8, H5 108.0
N21: N3 123.8, C16 148.7

Double bond: N3=N21
Aromatic bonds: C1:C14, C1:C20, C4:C13, C4:C20, C6:C13, C6:C14

SMILES: Fc1ccc([C@@H]2CCN=N2)cc1

Atoms in the order of the SMILES: F12, C1, C20, C4, C13, C8, C11, C16, N21, N3, C6, C14


17
C4H7NO4Si
H 212.5 -12.3 106.1
H -399.8 -53.6 54.3
O 112.7 216.9 -181.5
H 2.9 -40.5 198.2
O 91.5 -47.6 -204.7
H -265.1 -208.5 185.2
H -0.8 -22.5 -184.9
C 6.8 -30.5 90.2
H -276.9 22.4 250.6
C 129.3 -15.9 36.9
Si -279.0 -70.2 135.8
H 271.5 -41.7 -119.3
N 196.3 152.3 -122.2
C -126.7 -32.5 25.0
C 171.8 -0.4 -106.8
O -144.5 -10.6 -94.4
O 297.4 195.4 -68.7

Bonds of each atom but hydrogen, with their lengths:
O3: N13 121.2
O5: H7 97.7, C15 135.1
C8: H4 108.5, C10 134.4, C14 148.6
C10: H1 108.3, C8 134.4, C15 150.7
Si11: H2 146.7, H6 147.5, H9 147.5, C14 192.1
N13: O3 121.2, C15 155.4, O17 122.2
C14: C8 148.6, Si11 192.1, O16 122.7
C15: O5 135.1, C10 150.7, H12 108.6, N13 155.4
O16: C14 122.7
O17: N13 122.2

Double bonds: C8=C10, N13=O17, C14=O16

SMILES: O=C([SiH3])/C=C\[C@@H](O)[N+](=O)[O-]

Atoms in the order of the SMILES: O16, C14, Si11, C8, C10, C15, O5, N13, O17, O3